Computed electron affinities of radicals (isolated molecules, 298.15 K, ±0.6 kcal/mol)

radical,anion,electron affinity (kcal/mol)
[CH2]C(=O)Oc1cccc(OC(C)=O)c1,[CH2-]C(=O)Oc1cccc(OC(C)=O)c1,52.6
Cc1ccc(C2=CC(=O)[N]C=C2)cc1,Cc1ccc(-c2cc[n-]c(=O)c2)cc1,64.5
CN=C(CC1CO1)C([NH])=O,CN=C(CC1CO1)C([NH-])=O,74.0